## Enthalpies of isomers of C11H10F3NO2 (computed, isolated molecules, 298.15 K, ±0.012 eV)

isomer	relative enthalpy (eV)
CC(=O)N[C@H]1O[C@@H]1c1ccc(C(F)(F)F)cc1	0.028
CC(=O)N[C@H]1O[C@H]1c1ccc(C(F)(F)F)cc1	0.000